## Conformers of C[C@@H]1CCN(P(C)C)[C@H]2CCOCC[C@H]12 (computed, gas phase, atoms numbered as in the SMILES, hydrogens last, from a machine-learned potential, ±0.4 kJ/mol)

conformer,shape,energy above the lowest (kJ/mol)
1,C4-N5-P6-C7 -62°; C1 on C2 axial; P6 on N5 axial; C10 on C9 equatorial; C14 on C15 equatorial,0.0
2,C4-N5-P6-C7 -42°; C1 on C2 axial; P6 on N5 equatorial; C10 on C9 equatorial; C14 on C15 equatorial,8.3
3,C4-N5-P6-C7 61°; C1 on C2 axial; P6 on N5 equatorial; C10 on C9 equatorial; C14 on C15 equatorial,12.2
4,C4-N5-P6-C7 60°,17.2
5,C4-N5-P6-C7 -59°,20.6